# Computed acidities of CN(C)C1CCN(C(=O)O)CC1 (gas phase, 298.15 K, ±0.02 eV)

ion formed: atom, deprotonation enthalpy (eV)
CN(C)C1CCN(C(=O)[O-])CC1: O, 14.930